Interaction energies of CN(C)[C@@H](O)Cl and CC(=O)O, H···O (calculated, gas phase, molecules kept rigid in the shapes that they have in contact, zero with the same shapes far apart, ±0.1 kcal/mol)

distance (Å)	interaction energy (kcal/mol)
1.42	-3.1
1.62	-9.5
1.82	-10.8
2.02	-10.1
2.22	-8.6
2.52	-6.3
2.82	-4.4
3.32	-2.4
3.82	-1.4
4.82	-0.5
5.82	-0.2
7.82	-0.1